Reaction energies (calculated, gas phase, 298.15 K, from a machine-learned potential, ±4 kJ/mol)

reaction,reaction enthalpy (kJ/mol)
COC(Cc1ccco1)=NCc1ccc(N)cc1 + ClCl (chlorine) ⇌ COC(Cc1ccco1)=NC(Cl)c1ccc(N)cc1 + Cl (hydrogen chloride),-133.3
COC(Cc1ccco1)=NCc1ccc(N)cc1 + O[N+](=O)[O-] (nitric acid) ⇌ COC(Cc1cc([N+](=O)[O-])co1)=NCc1ccc(N)cc1 + O (water),-119.8
COC(Cc1ccco1)=NCc1ccc(N)cc1 + C (methane) ⇌ COC(C)=NCc1ccc(N)cc1 + Cc1ccco1 (2-methylfuran),7.2
COC(Cc1ccco1)=NCc1ccc(N)cc1 + ClCl (chlorine) ⇌ COC(Cc1cc(Cl)co1)=NCc1ccc(N)cc1 + Cl (hydrogen chloride),-115.3
COC(Cc1ccco1)=NCc1ccc(N)cc1 + C (methane) ⇌ CCc1ccco1 (2-ethylfuran) + COC=NCc1ccc(N)cc1,27.7
COC(Cc1ccco1)=NCc1ccc(N)cc1 + O[N+](=O)[O-] (nitric acid) ⇌ COC(Cc1occc1[N+](=O)[O-])=NCc1ccc(N)cc1 + O (water),-117.3
COC(Cc1ccco1)=NCc1ccc(N)cc1 + ClCl (chlorine) ⇌ COC(Cc1ccco1)=NCc1ccc(N)c(Cl)c1 + Cl (hydrogen chloride),-132.0
COC(Cc1ccco1)=NCc1ccc(N)cc1 + ClCl (chlorine) ⇌ Nc1ccc(CN=C(Cc2ccco2)OCCl)cc1 + Cl (hydrogen chloride),-121.6
CCCOC(=O)C(N)OC + ClCl (chlorine) ⇌ CCCOC(=O)C(N)(Cl)OC + Cl (hydrogen chloride),-134.7
CCCOC(=O)C(N)OC + O (water) ⇌ CCCO (1-propanol) + COC(N)C(=O)O,21.8
CCCOC(=O)C(N)OC + C (methane) ⇌ CC (ethane) + CCOC(=O)C(N)OC,10.9
CCCOC(=O)C(N)OC + ClCl (chlorine) ⇌ CCC(Cl)OC(=O)C(N)OC + Cl (hydrogen chloride),-128.1